Computed forces (±0.9 kJ/mol/Å), one bond to hydrogen stretched or pressed. Atoms in the order of the SMILES, hydrogens last

molecule	bond	relaxed length (Å)	length (Å)	force on H, away from its neighbour (kJ/mol/Å)	energy above the relaxed shape (kJ/mol)
CC(=O)C/C=C(\O)C1CC1	C9–H20	1.078	0.949	643.6	36.4